A relaxed molecule: computed positions (Å); atoms in no particular order

Positions:
H1 1.046 2.427 -0.277
C2 -1.635 1.861 0.102
H3 1.314 1.301 -1.614
H4 -2.444 1.247 0.500
C5 1.377 -2.056 1.045
H6 0.309 -3.495 2.044
H7 1.992 -0.405 -0.182
C8 0.480 0.720 1.688
C9 1.078 -0.961 0.030
H10 -1.960 -0.479 -1.324
H11 2.256 -2.616 0.711
C12 -0.559 0.990 -0.547
H13 -1.225 2.458 0.916
H14 0.755 -1.427 -0.902
H15 -0.858 -0.619 0.857
C16 0.558 1.880 -1.084
C17 -0.021 -0.006 0.513
N18 0.908 1.287 2.600
H19 0.059 -3.501 0.440
N20 0.194 -2.896 1.239
H21 -1.678 0.902 -2.385
H22 -2.059 2.541 -0.637
H23 1.629 -1.603 2.004
C24 -1.198 0.208 -1.695
H25 -0.465 -0.363 -2.262
H26 0.148 2.609 -1.784

SMILES: CC(C)(C)[C@H](C#N)CCN